## Conformers (calculated, isolated molecules, atoms numbered as in the SMILES, hydrogens last, from a machine-learned potential, ±0.4 kJ/mol)

### Nc1cccnc1-c1ccccc1

conformer  shape                                 ΔE (kJ/mol)
1          H14-N1-C2-C3 -156°; N6-C7-C8-C9 41°   0.00
2          H14-N1-C2-C3 -165°; N6-C7-C8-C9 126°  4.80

### CSc1cc(C(C)=O)[nH]n1

conformer  shape                               ΔE (kJ/mol)
1          C1-S2-C3-C4 -180°; C4-C5-C6-C7 0°   0.00
2          C1-S2-C3-C4 179°; C4-C5-C6-C7 180°  14.45

### CP(C)c1ccc2c(NC(=O)c3ccnnc3)ccnc2n1

conformer  shape                                                                        ΔE (kJ/mol)
1          C1-P2-C4-C5 168°; C7-C8-N9-C10 174°; C8-N9-C10-O11 -1°; N9-C10-C12-C13 156°  0.00
2          C1-P2-C4-C5 69°; C7-C8-N9-C10 -174°; C8-N9-C10-O11 0°; N9-C10-C12-C13 -156°  0.15
3          C1-P2-C4-C5 129°; C7-C8-N9-C10 175°; C8-N9-C10-O11 -2°; N9-C10-C12-C13 158°  1.39
4          C1-P2-C4-C5 -68°; C7-C8-N9-C10 -170°; C8-N9-C10-O11 1°; N9-C10-C12-C13 31°   3.43

### COCSSCC(N)=O

conformer  shape                                                                                                                    ΔE (kJ/mol)
1          C1-O2-C3-S4 70°; O2-C3-S4-S5 67°; C3-S4-S5-C6 -82°; S4-S5-C6-C7 -55°; S5-C6-C7-N8 -46°                                   0.00
2          C1-O2-C3-S4 72°; O2-C3-S4-S5 73°; C3-S4-S5-C6 -88°; S4-S5-C6-C7 122°; S5-C6-C7-N8 -76°; hydrogen bond N8-H···O2 1.96 Å   1.73
3          C1-O2-C3-S4 66°; O2-C3-S4-S5 45°; C3-S4-S5-C6 81°; S4-S5-C6-C7 -83°; S5-C6-C7-N8 -11°; hydrogen bond N8-H···O2 2.25 Å    3.09
4          C1-O2-C3-S4 73°; O2-C3-S4-S5 71°; C3-S4-S5-C6 -80°; S4-S5-C6-C7 -79°; S5-C6-C7-N8 67°                                    7.39
5          C1-O2-C3-S4 -179°; O2-C3-S4-S5 76°; C3-S4-S5-C6 -76°; S4-S5-C6-C7 -51°; S5-C6-C7-N8 99°; hydrogen bond N8-H···O2 2.12 Å  9.71

### O=C(O)C[C@@H]1C(=O)OC[C@H]1c1ccccc1

conformer  shape                                                                        ΔE (kJ/mol)
1          O1-C2-O3-H17 -1°; O1-C2-C4-C5 4°; C2-C4-C5-C6 58°; C9-C10-C11-C12 -122°      0.00
2          O1-C2-O3-H17 1°; O1-C2-C4-C5 27°; C2-C4-C5-C6 -158°; C9-C10-C11-C12 -119°    1.70
3          O1-C2-O3-H17 2°; O1-C2-C4-C5 -118°; C2-C4-C5-C6 -179°; C9-C10-C11-C12 -122°  2.21
4          O1-C2-O3-H17 1°; O1-C2-C4-C5 -28°; C2-C4-C5-C6 -76°; C9-C10-C11-C12 -119°    3.07
5          O1-C2-O3-H17 1°; O1-C2-C4-C5 -31°; C2-C4-C5-C6 -79°; C9-C10-C11-C12 103°     5.15

### O=C(O)c1ccccc1C/C=N/O

conformer  shape                                                                                              ΔE (kJ/mol)
1          O1-C2-O3-H14 1°; O1-C2-C4-C5 -162°; C8-C9-C10-C11 93°; C9-C10-C11-N12 -112°; C11-N12-O13-H22 179°  0.00
2          O1-C2-O3-H14 0°; O1-C2-C4-C5 165°; C8-C9-C10-C11 108°; C9-C10-C11-N12 -7°; C11-N12-O13-H22 -179°   4.69
3          O1-C2-O3-H14 -1°; O1-C2-C4-C5 163°; C8-C9-C10-C11 21°; C9-C10-C11-N12 -119°; C11-N12-O13-H22 179°  5.04
4          O1-C2-O3-H14 0°; O1-C2-C4-C5 19°; C8-C9-C10-C11 90°; C9-C10-C11-N12 -113°; C11-N12-O13-H22 -180°   6.31